# Calculated acidities of C=CCC(C=C)OC=CCO (gas phase, 298.15 K, machine-learned potential, ±2 kJ/mol)

ion formed: atom; deprotonation enthalpy (kJ/mol)
C=CCC(C=C)OC=CC[O-]: O; 1565.4